## Electron affinities of radicals, computed (gas phase, 298.15 K, machine-learned potential, ±1.8 kJ/mol)

{"radical": "C=CC(CC)C[O]", "anion": "C=CC(CC)C[O-]", "electron_affinity_kj_per_mol": 192}